Car of single atoms of Cl, Na and O, Na7Cl13O6, calculated

Start (Å):
O -7.80 0.01 0.00
Na -5.52 -0.03 0.02
Cl -3.21 -0.03 -0.06
Cl -0.97 0.13 -0.09
O 1.34 0.08 -0.02
Cl 3.79 -0.01 -0.00
Cl 5.90 0.03 0.05
O 7.90 0.44 -0.09
Cl 7.84 2.76 0.03
Cl 5.90 3.14 0.02
Na 3.73 3.42 -0.04
O 2.72 5.52 -0.08
Cl 1.00 6.24 0.05
O -1.54 6.27 -0.06
Na -3.37 5.79 0.11
Na -4.32 3.79 0.05
Cl -6.36 3.21 -0.18
Na -7.82 2.35 -0.10
Na -2.40 -2.32 0.04
Cl -6.90 -2.28 0.20
Cl -5.80 -4.23 0.03
Cl -3.57 -4.29 0.04
Na 7.03 -2.28 -0.15
O 2.50 -2.37 0.11
Cl 3.58 -4.38 0.10
Cl 5.80 -4.27 -0.00

Relaxed: Na7Cl11O6 and Cl2
Energy released: 25.9 eV, ±2%

Relaxed positions (Å):
O (-4.91, -0.61, 0.02); Na (-3.93, -2.62, 0.07); Cl (-1.51, -1.34, 0.09); Cl (0.99, 0.27, -0.08); O (2.26, 1.19, -0.08); Cl (2.60, 5.02, 1.29); Cl (4.50, 3.01, 1.45); O (5.37, 1.69, 1.61); Cl (6.64, 6.91, -0.77); Cl (4.96, 6.15, 0.05); Na (1.84, 3.55, -0.57); O (-0.12, 3.50, -1.60); Cl (-0.73, 2.40, -2.56); O (-2.20, 2.19, -2.08); Na (-2.12, 3.94, -0.52); Na (-3.09, 0.63, -0.69); Cl (-3.84, 2.73, 0.96); Na (-5.63, 0.99, 1.38); Na (-0.86, -3.81, 0.76); Cl (-6.39, -0.54, -0.79); Cl (-2.88, -5.02, -0.57); Cl (-3.23, -4.47, 1.92); Na (4.51, 0.05, 0.21); O (1.34, -4.13, 1.41); Cl (2.23, -3.32, 0.37); Cl (3.65, -1.67, -1.33)

Heated to 2200 K, 1.5 ps at each temperature: Na7Cl9O2 and 4 ClO

---

Spider of single atoms of Al, Cl and H, Al13H13Cl12

Start (Å):
H 0.98 1.32 -0.05
Al -0.33 1.45 -0.06
Cl -1.37 0.58 0.06
H -1.41 -0.64 0.01
Al -0.28 -1.41 -0.08
Cl 1.04 -1.28 0.03
H 2.89 1.18 0.93
Al 4.15 1.67 1.29
Cl 5.15 2.05 0.05
H 6.08 2.58 -1.10
Al 1.20 2.95 0.68
Cl 1.78 4.17 1.33
H 2.17 5.02 0.05
Al 2.36 6.02 -1.20
Cl -1.16 2.79 0.67
H -1.68 3.97 1.23
Al -2.17 4.92 0.19
Cl -2.56 5.91 -1.08
H -2.85 1.08 0.69
Al -4.11 1.67 1.11
Cl -5.15 2.01 0.05
H -6.04 2.46 -1.09
Al -2.86 -1.23 0.74
Cl -4.10 -1.70 1.23
H -5.04 -2.15 0.15
Al -6.09 -2.52 -1.06
Cl -1.13 -2.94 0.78
H -1.69 -4.15 1.25
Al -2.04 -5.14 0.15
Cl -2.39 -6.05 -1.16
H 1.16 -2.82 0.73
Al 1.66 -4.07 1.23
Cl 2.04 -5.03 0.11
H 2.52 -5.98 -1.05
Al 2.84 -1.27 0.73
Cl 4.10 -1.71 1.19
H 5.04 -2.08 0.07
Al 6.05 -2.37 -1.13

Relaxed: Al4H4Cl5, Al3H3Cl3, Al3H3Cl2, Al3H2Cl and HCl (hydrogen chloride)
Energy released: 15121 kJ/mol, ±2%

Heated to 2200 K, 1.5 ps at each temperature: Al3H3Cl3, Al2HCl2, AlHCl2, Al2H2, 2 AlH2 and 4 other small pieces

---

Spider of single atoms of H, O and S, H14S14O11

Start (Å):
O 1.48 -0.13 0.07
O 0.85 1.26 0.03
S -0.20 1.29 -0.07
S -1.15 0.69 0.07
S -1.09 -0.59 0.05
O -0.27 -1.23 -0.10
S 0.87 -1.16 -0.04
H 2.47 1.04 0.83
S 3.44 1.47 1.20
O 4.37 1.76 0.11
H 5.20 2.04 -0.97
H 0.90 2.52 0.53
S 1.44 3.54 1.06
H 1.82 4.31 0.09
H 2.12 5.05 -0.99
H -1.10 2.38 0.60
S -1.49 3.45 1.16
S -1.74 4.39 0.12
H -2.30 5.10 -0.98
H -2.45 0.98 0.67
O -3.47 1.51 1.13
O -4.32 1.73 0.04
S -5.18 1.99 -0.94
H -2.51 -1.18 0.63
S -3.50 -1.49 0.98
S -4.29 -1.89 0.06
H -5.14 -2.13 -0.97
S -1.03 -2.45 0.66
H -1.52 -3.44 1.06
O -1.83 -4.36 0.10
H -2.14 -5.10 -1.05
O 0.96 -2.50 0.71
H 1.45 -3.62 1.07
O 1.88 -4.27 0.07
S 2.09 -5.11 -1.01
O 2.49 -0.94 0.65
H 3.45 -1.38 1.09
S 4.35 -1.78 0.09
O 5.07 -2.09 -0.95

Relaxed: HS4O4, H2SO2, 2 H2SO, H2S2, HSO and 4 other small pieces
Energy released: 4873 kcal/mol, ±2%

Relaxed positions (Å):
O (1.74, -0.28, -1.19); O (0.77, 2.49, 0.15); S (0.42, 2.39, -1.29); S (-1.35, 1.26, -1.49); S (-1.14, -0.25, -0.18); O (-0.43, -1.49, -1.07); S (1.22, -1.62, -1.01); H (2.33, 0.67, 0.67); S (3.28, 0.88, 1.61); O (4.29, -0.21, 1.35); H (5.53, -2.87, -2.10); H (1.36, 4.32, 1.28); S (1.69, 5.50, 1.83); H (2.84, 5.56, 1.16); H (-0.69, 6.69, -0.69); H (-1.34, 2.94, 1.24); S (-2.53, 2.97, 1.87); S (-1.32, 5.61, -0.21); H (-2.37, 5.77, -1.03); H (-3.49, 1.33, 0.88); O (-2.95, 1.37, 1.68); O (-4.61, 1.48, -0.81); S (-6.08, 1.62, -0.66); H (-3.59, -1.78, 1.61); S (-4.80, -1.39, 1.19); S (-4.66, -2.12, -0.72); H (-3.97, -1.10, -1.27); S (-1.57, -3.59, 1.13); H (-2.22, -4.40, 1.99); O (-2.11, -4.25, -0.28); H (-2.88, -3.73, -0.55); O (1.41, -1.88, 0.55); H (1.49, -2.85, 0.72); O (2.01, -4.51, 1.04); S (3.42, -4.97, 0.87); O (4.26, -2.07, -0.60); H (4.25, -1.39, 0.11); S (5.79, -2.57, -0.79); O (5.97, -3.87, -0.14)